Acidities of C#CCC(=C)C1CO1, calculated (gas phase, 298.15 K, from a machine-learned potential, ±0.5 kcal/mol):

| ion formed | atom | deprotonation enthalpy (kcal/mol) |
| --- | --- | --- |
| [C-]#CCC(=C)C1CO1 | C | 374.5 |